# Geometry and vibrations (computed, isolated molecules, Å, at the energy minimum)

## Cc1nc(Cn2cnnc2)n[nH]1, C6H8N6

Frequencies (harmonic, cm-1): 20, 32, 39, 56, 169, 229, 273, 328, 385, 402, 562, 632, 656, 688, 696, 699, 770, 823, 830, 852, 953, 958, 1005, 1008, 1028, 1066, 1082, 1089, 1163, 1196, 1214, 1235, 1301, 1368, 1387, 1402, 1422, 1432, 1463, 1481, 1484, 1496, 1517, 1556, 1563, 1600, 3061, 3087, 3142, 3146, 3148, 3268, 3275, 3671
Zero-point energy: 409 kJ/mol
Entropy at 298.15 K (vibrations below 60 cm^-1 counted as 60): 430.6 J/(mol K)
Rotational constants (GHz): 2.232, 0.544, 0.495

20
Cc1nc(Cn2cnnc2)n[nH]1
C -1.4327 -2.3914 1.9493
C -1.2891 -1.3716 0.8799
N -0.2249 -1.1595 0.1276
C -0.6081 -0.1214 -0.6635
C 0.3009 0.5082 -1.6625
N 1.3732 1.2472 -1.0212
C 2.5200 0.7539 -0.4782
N 3.2112 1.7026 0.0947
N 2.4946 2.8760 -0.0604
C 1.4080 2.5743 -0.7182
N -1.8343 0.3194 -0.4562
N -2.2530 -0.4983 0.5367
H -2.4338 -2.3742 2.3742
H -1.2379 -3.3827 1.5476
H -0.7129 -2.1997 2.7417
H 0.7441 -0.2552 -2.2984
H -0.2672 1.1950 -2.2842
H 2.7876 -0.2869 -0.5210
H 0.6316 3.2623 -1.0033
H -3.1772 -0.3983 0.9154

## C#CC/C=N/CC, C6H9N

Frequencies (harmonic, cm-1): 39, 110, 122, 209, 230, 319, 323, 426, 482, 562, 644, 658, 816, 848, 903, 975, 998, 1070, 1104, 1131, 1180, 1238, 1298, 1310, 1371, 1399, 1415, 1467, 1498, 1500, 1518, 1729, 2179, 2986, 3018, 3042, 3047, 3073, 3114, 3126, 3134, 3466
Zero-point energy: 353 kJ/mol
Entropy at 298.15 K (vibrations below 60 cm^-1 counted as 60): 372.5 J/(mol K)
Rotational constants (GHz): 7.086, 1.085, 0.996

16
C#CC/C=N/CC
C -1.9083 3.0341 -0.9545
C -1.9294 1.8406 -0.7923
C -1.9156 0.3913 -0.6000
C -0.5154 -0.1579 -0.6131
N -0.1085 -0.9270 0.3050
C 1.2588 -1.4120 0.2090
C 2.0563 -0.9513 1.4166
H -1.9018 4.0863 -1.0922
H -2.4885 -0.0771 -1.4040
H -2.3840 0.1218 0.3446
H 0.1202 0.1387 -1.4552
H 1.7401 -1.0812 -0.7195
H 1.2156 -2.5016 0.1948
H 3.0602 -1.3723 1.3966
H 2.1374 0.1344 1.4303
H 1.5628 -1.2666 2.3337